Computed bond strengths of Cc1ccc(C(O)COP(=O)(O)O)cc1 (gas phase, 298.15 K, ±0.03 eV)

bond: radicals formed, bond dissociation enthalpy (eV)
C-C: methyl radical ([CH3]) + O=P(O)(O)OCC(O)c1cc[c]cc1, 4.498
C-C: Cc1cc[c]cc1 + O=P(O)(O)OC[CH]O, 4.200
C-O: Cc1ccc([CH]COP(=O)(O)O)cc1 + hydroxyl radical ([OH]), 3.771
C-C: Cc1ccc([CH]O)cc1 + [CH2]OP(=O)(O)O, 3.451
C-O: [CH2]C(O)c1ccc(C)cc1 + [O]P(=O)(O)O, 4.249
O-P: Cc1ccc(C(O)C[O])cc1 + O=[P](O)O, 4.989
O-P: Cc1ccc(C(O)CO[P](=O)O)cc1 + hydroxyl radical ([OH]), 5.399
C-H: [CH2]c1ccc(C(O)COP(=O)(O)O)cc1 + hydrogen atom ([H]), 3.969
C-H: Cc1[c]cc(C(O)COP(=O)(O)O)cc1 + hydrogen atom ([H]), 4.888
C-H: Cc1c[c]c(C(O)COP(=O)(O)O)cc1 + hydrogen atom ([H]), 4.893
C-H: Cc1ccc([C](O)COP(=O)(O)O)cc1 + hydrogen atom ([H]), 3.748
O-H: Cc1ccc(C([O])COP(=O)(O)O)cc1 + hydrogen atom ([H]), 4.663
C-H: Cc1ccc(C(O)[CH]OP(=O)(O)O)cc1 + hydrogen atom ([H]), 4.351
O-H: Cc1ccc(C(O)COP([O])(=O)O)cc1 + hydrogen atom ([H]), 5.024